Calculated positions (Å) and forces (eV/Å, ±0.009), one bond to hydrogen stretched or pressed. Atoms in the order of the SMILES, hydrogens last

molecule,bond,relaxed length (Å),length (Å),"force on H, away from its neighbour (eV/Å)",energy above the relaxed shape (eV)
C=CO[C@H](/C=C/CO)CC(C)=O,C2–H15,1.081,1.189,-2.797,0.167

C=CO[C@H](/C=C/CO)CC(C)=O

atom,x (Å),y (Å),z (Å),Fx (eV/Å),Fy (eV/Å),Fz (eV/Å)
C1,-0.728,2.756,-0.232,0.033,0.057,0.115
C2,-0.061,2.279,0.819,0.514,1.412,2.067
O3,0.461,1.040,0.998,-0.015,0.144,0.086
C4,0.297,0.092,-0.063,-0.002,0.001,-0.069
C5,-1.092,-0.465,-0.077,0.023,-0.002,0.030
C6,-1.829,-0.579,-1.179,-0.019,0.004,-0.044
C7,-3.205,-1.170,-1.230,0.007,0.021,0.024
O8,-3.727,-1.524,0.033,-0.009,0.017,0.018
C9,1.331,-0.980,0.229,-0.006,0.000,-0.005
C10,2.739,-0.421,0.097,0.000,-0.001,-0.007
C11,3.706,-0.735,1.201,0.025,0.012,0.001
O12,3.047,0.241,-0.868,0.002,0.000,-0.003
H13,-0.961,2.172,-1.106,0.008,-0.017,0.008
H14,-1.052,3.783,-0.202,0.000,0.006,-0.007
H15,0.165,2.954,1.771,-0.534,-1.591,-2.238
H16,0.542,0.571,-1.015,-0.012,-0.016,0.026
H17,-1.470,-0.828,0.872,-0.002,-0.002,0.004
H18,-1.437,-0.220,-2.126,0.000,-0.002,0.005
H19,-3.874,-0.475,-1.749,0.008,-0.004,0.000
H20,-3.190,-2.089,-1.816,-0.001,-0.014,-0.012
H21,-3.810,-0.722,0.554,0.001,-0.018,-0.018
H22,1.225,-1.787,-0.498,-0.003,0.006,0.003
H23,1.160,-1.393,1.223,0.001,-0.007,0.008
H24,3.735,-1.810,1.382,-0.007,-0.004,-0.003
H25,3.352,-0.264,2.120,0.000,-0.002,-0.004
H26,4.696,-0.368,0.950,-0.012,0.000,0.013